Bond lengths and angles, calculated (gas phase, atoms numbered as in the SMILES, hydrogens last)

**CC(=O)NC[C@@H](C)CBr**

| bond | length (Å) |
| --- | --- |
| C1-C2 | 1.509 |
| C2=O3 | 1.220 |
| C2-N4 | 1.358 |
| N4-C5 | 1.448 |
| C5-C6 | 1.527 |
| C6-C7 | 1.521 |
| C6-C8 | 1.515 |
| C8-Br9 | 1.958 |

| angle | value (degrees) |
| --- | --- |
| C1-C2-O3 | 122.1 |
| C1-C2-N4 | 116.0 |
| O3-C2-N4 | 121.9 |
| C2-N4-C5 | 121.2 |
| N4-C5-C6 | 113.8 |
| C5-C6-C7 | 110.0 |
| C5-C6-C8 | 112.8 |
| C7-C6-C8 | 112.7 |
| C6-C8-Br9 | 113.1 |

**CC(=O)NC[C@@H](C)CC(N)=O**

| bond | length (Å) |
| --- | --- |
| C1-C2 | 1.507 |
| C2=O3 | 1.225 |
| C2-N4 | 1.351 |
| N4-C5 | 1.454 |
| C5-C6 | 1.531 |
| C6-C7 | 1.523 |
| C6-C8 | 1.532 |
| C8-C9 | 1.517 |
| C9-N10 | 1.353 |
| C9=O11 | 1.220 |

| angle | value (degrees) |
| --- | --- |
| C1-C2-O3 | 121.0 |
| C1-C2-N4 | 115.9 |
| O3-C2-N4 | 123.0 |
| C2-N4-C5 | 124.0 |
| N4-C5-C6 | 113.6 |
| C5-C6-C7 | 111.2 |
| C5-C6-C8 | 111.9 |
| C7-C6-C8 | 110.9 |
| C6-C8-C9 | 111.1 |
| C8-C9-N10 | 115.8 |
| C8-C9-O11 | 121.0 |
| N10-C9-O11 | 123.2 |

**CC(=O)NC[C@@H](C)CCN**

| bond | length (Å) |
| --- | --- |
| C1-C2 | 1.511 |
| C2=O3 | 1.223 |
| C2-N4 | 1.353 |
| N4-C5 | 1.444 |
| C5-C6 | 1.529 |
| C6-C7 | 1.525 |
| C6-C8 | 1.532 |
| C8-C9 | 1.527 |
| C9-N10 | 1.471 |

| angle | value (degrees) |
| --- | --- |
| C1-C2-O3 | 121.5 |
| C1-C2-N4 | 115.3 |
| O3-C2-N4 | 123.2 |
| C2-N4-C5 | 121.1 |
| N4-C5-C6 | 114.3 |
| C5-C6-C7 | 108.7 |
| C5-C6-C8 | 114.6 |
| C7-C6-C8 | 109.1 |
| C6-C8-C9 | 118.3 |
| C8-C9-N10 | 112.3 |